# Effects of one substituent (calculated, gas phase, 298.15 K, ±0.5 kcal/mol)

## Bond dissociation enthalpy

substituent: molecule, product, bond dissociation enthalpy (kcal/mol)
dimethylamino: CC(=O)c1cccc(N(C)C)c1, CC(=O)c1[c]c(N(C)C)ccc1 + [H], 111.0
ethyl: CCc1cccc(C(C)=O)c1, CCc1[c]c(C(C)=O)ccc1 + [H], 111.7
allyl: C=CCc1cccc(C(C)=O)c1, C=CCc1[c]c(C(C)=O)ccc1 + [H], 111.8
carboxymethyl: CC(=O)c1cccc(CC(=O)O)c1, CC(=O)c1[c]c(CC(=O)O)ccc1 + [H], 112.1
chloromethyl: CC(=O)c1cccc(CCl)c1, CC(=O)c1[c]c(CCl)ccc1 + [H], 112.3
mercapto: CC(=O)c1cccc(S)c1, CC(=O)c1[c]c(S)ccc1 + [H], 112.3
methoxy: COc1cccc(C(C)=O)c1, COc1[c]c(C(C)=O)ccc1 + [H], 112.7
formyl: CC(=O)c1cccc(C=O)c1, CC(=O)c1[c]c(C=O)ccc1 + [H], 112.9
methoxycarbonyl: COC(=O)c1cccc(C(C)=O)c1, COC(=O)c1[c]c(C(C)=O)ccc1 + [H], 113.0
bromo: CC(=O)c1cccc(Br)c1, CC(=O)c1[c]c(Br)ccc1 + [H], 113.1
carboxy: CC(=O)c1cccc(C(=O)O)c1, CC(=O)c1[c]c(C(=O)O)ccc1 + [H], 113.1
fluoro: CC(=O)c1cccc(F)c1, CC(=O)c1[c]c(F)ccc1 + [H], 114.5

bromo: N#CN1CCC(Br)CC1, N#CN1C[CH]C(Br)CC1 + [H], 97.6
dimethylamino: CN(C)C1CCN(C#N)CC1, CN(C)C1[CH]CN(C#N)CC1 + [H], 100.3
mercapto: N#CN1CCC(S)CC1, N#CN1C[CH]C(S)CC1 + [H], 100.4
methylsulfonyl: CS(=O)(=O)C1CCN(C#N)CC1, CS(=O)(=O)C1[CH]CN(C#N)CC1 + [H], 100.7
ethyl: CCC1CCN(C#N)CC1, CCC1[CH]CN(C#N)CC1 + [H], 100.8
acetamido: CC(=O)NC1CCN(C#N)CC1, CC(=O)NC1[CH]CN(C#N)CC1 + [H], 101.0
vinyl: C=CC1CCN(C#N)CC1, C=CC1[CH]CN(C#N)CC1 + [H], 101.0
acetoxy: CC(=O)OC1CCN(C#N)CC1, CC(=O)OC1[CH]CN(C#N)CC1 + [H], 101.5
amino: N#CN1CCC(N)CC1, N#CN1C[CH]C(N)CC1 + [H], 101.6
trifluoromethyl: N#CN1CCC(C(F)(F)F)CC1, N#CN1C[CH]C(C(F)(F)F)CC1 + [H], 101.8
ethynyl: C#CC1CCN(C#N)CC1, C#CC1[CH]CN(C#N)CC1 + [H], 101.8
fluoro: N#CN1CCC(F)CC1, N#CN1C[CH]C(F)CC1 + [H], 102.0

## Deprotonation enthalpy

substituent: molecule, product, deprotonation enthalpy (kcal/mol)
carbamoyl: NC(=O)CNC(=O)C(N)Oc1ccccc1, NC(=O)C[N-]C(=O)C(N)Oc1ccccc1, 339.5
acetamido: CC(=O)NCNC(=O)C(N)Oc1ccccc1, CC(=O)NC[N-]C(=O)C(N)Oc1ccccc1, 341.1
isopropenyl: C=C(C)CNC(=O)C(N)Oc1ccccc1, C=C(C)C[N-]C(=O)C(N)Oc1ccccc1, 347.3
cyclobutyl: NC(Oc1ccccc1)C(=O)NCC1CCC1, NC(Oc1ccccc1)C(=O)[N-]CC1CCC1, 349.5
H: CNC(=O)C(N)Oc1ccccc1, C[N-]C(=O)C(N)Oc1ccccc1, 350.3
methyl: CCNC(=O)C(N)Oc1ccccc1, CC[N-]C(=O)C(N)Oc1ccccc1, 351.4